Computed acidities (isolated molecules, 298.15 K, from a machine-learned potential, ±0.02 eV):

**CCC(=O)CC(C)(C)C**

| ion formed | atom | deprotonation enthalpy (eV) |
| --- | --- | --- |
| CCC(=O)[CH-]C(C)(C)C | C | 15.761 |
| C[CH-]C(=O)CC(C)(C)C | C | 15.824 |

**Nc1cc(S)cc(CO)n1**

| ion formed | atom | deprotonation enthalpy (eV) |
| --- | --- | --- |
| Nc1cc([S-])cc(CO)n1 | S | 14.317 |
| [NH-]c1cc(S)cc(CO)n1 | N | 15.227 |
| Nc1cc(S)cc(C[O-])n1 | O | 15.972 |

**CC1CSC([N+](=O)[O-])Cc2cc([N+](=O)[O-])c(OC#N)nc21**

| ion formed | atom | deprotonation enthalpy (eV) |
| --- | --- | --- |
| CC1CS[C-]([N+](=O)[O-])Cc2cc([N+](=O)[O-])c(OC#N)nc21 | C | 14.262 |

**C#CC(C)(C)CN**

| ion formed | atom | deprotonation enthalpy (eV) |
| --- | --- | --- |
| [C-]#CC(C)(C)CN | C | 16.264 |
| C#CC(C)(C)C[NH-] | N | 16.885 |